Calculated positions (Å) and forces (meV/Å, ±9), distorted molecules. Atoms in the order of the SMILES, hydrogens last

## C=C[C@H](O/C=C\C=O)C(=C)C

Energy above the relaxed shape: 438 meV

atom	x (Å)	y (Å)	z (Å)	Fx (meV/Å)	Fy (meV/Å)	Fz (meV/Å)
C1	0.364	-2.178	-1.711	-63	2206	2128
C2	1.112	-1.076	-1.484	-77	-1552	-339
C3	1.041	-0.168	-0.325	-2093	408	-563
O4	0.021	-0.656	0.551	-154	-752	-699
C5	-0.105	-0.007	1.683	-2677	-743	2966
C6	-1.081	-0.315	2.637	957	-801	-2795
C7	-2.068	-1.405	2.439	1426	1007	-376
O8	-2.903	-1.719	3.236	-1071	-178	1253
C9	0.675	1.219	-0.786	1047	1796	19
C10	1.604	2.214	-0.637	-1676	-1484	-122
C11	-0.686	1.457	-1.412	892	-230	1701
H12	-0.425	-2.434	-1.008	208	-112	-267
H13	0.517	-2.739	-2.563	222	-1112	-1541
H14	1.900	-0.821	-2.162	272	109	-415
H15	1.930	-0.121	0.231	1534	-61	579
H16	0.566	0.776	1.903	835	858	-14
H17	-1.157	0.228	3.531	145	715	944
H18	-2.003	-1.952	1.516	219	-340	-922
H19	2.533	1.971	-0.151	274	282	-21
H20	1.364	3.217	-0.959	273	59	16
H21	-1.468	1.191	-0.698	-18	13	-175
H22	-0.774	0.863	-2.271	-344	-940	-1212
H23	-0.779	2.478	-1.689	-130	852	-144

## COc1ccc(CC(=O)OC(C)=O)cc1

Energy above the relaxed shape: 2335 meV

atom	x (Å)	y (Å)	z (Å)	Fx (meV/Å)	Fy (meV/Å)	Fz (meV/Å)
C1	-3.298	-2.241	1.108	-2602	-4982	-574
O2	-3.375	-0.991	1.387	7004	7127	192
C3	-1.691	-0.509	1.171	-2232	628	546
C4	-1.412	0.839	1.408	-903	-468	79
C5	-0.123	1.315	1.264	233	8	-45
C6	0.921	0.467	0.880	-150	39	29
C7	2.317	1.008	0.711	41	2	27
C8	2.429	2.036	-0.393	-36	24	-60
O9	3.007	3.073	-0.310	2	-23	15
O10	1.689	1.781	-1.547	11	17	63
C11	1.679	0.525	-2.087	41	-55	-38
C12	0.487	0.344	-2.967	-1	-18	-21
O13	2.538	-0.284	-1.871	-45	36	20
C14	0.630	-0.870	0.647	23	115	22
C15	-0.666	-1.369	0.790	-1008	-280	143
H16	-2.751	-2.893	1.791	231	46	175
H17	-3.074	-2.528	0.078	155	116	-210
H18	-4.363	-2.339	1.288	-723	-2275	-346
H19	-2.222	1.490	1.706	50	43	-4
H20	0.079	2.363	1.450	-16	5	6
H21	2.663	1.510	1.613	-22	-15	-9
H22	3.010	0.201	0.483	0	-4	0
H23	0.385	1.192	-3.638	-3	-5	7
H24	-0.400	0.307	-2.334	-5	2	-7
H25	0.583	-0.581	-3.524	-2	17	7
H26	1.420	-1.541	0.338	-30	-34	-2
H27	-0.852	-2.415	0.604	-13	-66	-15